Distorted molecules, calculated positions (Å), displacements from the relaxed shape (Å), forces (eV/Å, ±0.009) and work on the way back, half of force times distance (eV). Atoms in the order of the SMILES, hydrogens last

C=C[C@H](N)C[C@@H](C=C)C(C)=O:

atom x y z dx dy dz Fx Fy Fz work
C1 1.149 1.666 3.361 0.062 -0.074 -0.032 -1.636 6.508 4.995 0.371
C2 1.187 0.719 2.579 0.001 0.003 0.032 0.356 -7.081 -5.726 0.102
C3 0.091 0.318 1.439 -0.088 -0.080 -0.042 3.980 5.012 1.670 0.411
N4 -0.489 -0.872 1.677 -0.007 0.025 -0.002 -1.145 -4.163 0.446 0.048
C5 0.838 0.391 0.098 0.011 -0.042 -0.003 -0.953 1.180 0.914 0.031
C6 -0.141 0.026 -0.978 -0.002 -0.010 0.035 3.557 -1.957 -1.405 0.018
C7 0.381 0.411 -2.300 -0.008 -0.027 0.062 0.501 1.239 -3.226 0.119
C8 -0.278 1.179 -3.229 -0.009 -0.023 0.002 4.424 -2.449 0.378 -0.009
C9 -0.320 -1.470 -1.074 0.022 0.008 -0.015 -1.155 -0.888 0.786 0.022
C10 -1.701 -1.985 -1.372 0.024 -0.030 0.025 -0.885 1.404 -1.028 0.045
O11 0.581 -2.249 -0.885 -0.007 -0.013 0.004 0.832 -0.099 -0.048 0.002
H12 0.292 2.367 3.404 0.040 -0.060 0.062 0.438 -0.316 -0.319 -0.008
H13 1.853 1.877 4.147 0.020 -0.046 -0.006 0.419 -0.190 0.017 -0.009
H14 2.041 0.000 2.657 0.008 -0.037 0.041 -0.690 0.443 -0.310 0.017
H15 -0.607 1.174 1.552 -0.002 0.013 0.038 -0.078 -0.564 -0.506 0.013
H16 -0.917 -0.905 2.597 -0.057 0.040 -0.019 0.160 -0.200 -0.264 0.006
H17 0.207 -1.643 1.584 0.013 0.004 -0.008 -0.941 0.707 0.253 0.006
H18 1.200 1.427 -0.049 -0.003 -0.014 0.032 -0.183 -0.561 0.103 -0.006
H19 1.688 -0.266 0.091 0.005 -0.020 0.016 0.365 -0.424 -0.027 -0.005
H20 -1.020 0.478 -0.889 0.090 -0.037 -0.032 -3.814 1.818 0.847 0.219
H21 1.374 0.032 -2.605 0.003 -0.018 0.008 -0.519 0.141 0.461 0.000
H22 0.092 1.438 -4.217 -0.065 -0.020 -0.027 0.362 -0.266 0.351 0.014
H23 -1.187 1.501 -3.039 0.065 -0.094 -0.037 -4.297 1.603 1.040 0.234
H24 -1.764 -3.037 -1.503 -0.038 -0.007 0.049 0.440 -0.863 -0.250 0.011
H25 -2.419 -1.749 -0.590 -0.034 -0.054 -0.018 0.224 0.376 0.253 0.016
H26 -2.082 -1.474 -2.292 0.003 -0.029 -0.001 0.238 -0.412 0.595 -0.006

Sum of the work: 1.665 eV. Energy above the relaxed shape: 1.582 eV

C=C[C@H](CC#N)S/C=C/CC(C)=O:

atom x y z dx dy dz Fx Fy Fz work
C1 0.315 -3.273 -3.157 0.083 -0.090 0.127 -6.883 -4.960 1.157 -0.011
C2 -0.333 -2.668 -2.173 -0.121 -0.181 0.067 32.961 6.334 -17.599 3.157
C3 0.469 -1.211 -1.791 0.036 0.016 -0.037 -3.689 -2.235 -0.065 0.083
C4 0.774 -1.225 -0.344 -0.018 0.081 -0.080 -1.042 -5.509 1.660 0.280
C5 -0.448 -1.520 0.563 -0.073 -0.101 -0.048 0.881 1.772 -0.140 0.118
N6 -1.274 -1.485 1.389 0.016 -0.004 0.073 0.638 -0.426 -0.897 0.027
S7 -0.725 0.107 -2.244 0.015 -0.025 -0.107 -0.089 0.805 0.998 0.064
C8 -0.161 1.434 -1.102 -0.045 0.050 -0.035 -4.183 -1.038 3.584 -0.005
C9 -0.934 1.719 0.169 -0.151 -0.034 0.141 18.275 8.279 -7.273 2.033
C10 -0.231 2.808 1.121 -0.022 0.117 0.074 0.798 -3.524 -3.029 0.327
C11 0.386 1.765 2.051 -0.043 -0.048 -0.073 -4.212 2.776 2.903 0.082
C12 -0.483 1.399 3.314 -0.073 -0.072 -0.006 8.234 2.627 3.097 0.404
O13 1.491 1.471 1.906 -0.055 0.098 -0.053 4.851 -2.052 -0.751 0.214
H14 -0.214 -4.222 -3.636 0.048 -0.134 -0.030 1.215 1.716 1.154 0.103
H15 1.048 -2.972 -3.723 -0.052 -0.112 0.122 4.179 2.003 -2.198 0.355
H16 -0.974 -2.701 -1.794 0.118 0.109 -0.100 -29.900 -2.841 17.354 2.787
H17 1.278 -1.080 -2.432 -0.080 -0.027 -0.128 1.634 -0.138 -0.663 0.021
H18 1.445 -2.140 -0.041 0.015 0.037 0.063 -0.978 1.270 -1.074 0.018
H19 1.341 -0.471 0.014 -0.005 -0.049 -0.039 1.146 3.022 1.303 0.102
H20 0.772 1.797 -1.457 -0.070 -0.032 -0.144 0.641 0.897 0.527 0.075
H21 -1.682 1.301 0.243 0.043 0.032 -0.014 -13.430 -7.270 2.055 0.419
H22 0.606 3.363 0.547 0.030 0.059 -0.063 -1.746 -0.815 1.080 0.084
H23 -1.048 3.316 1.482 -0.066 -0.013 0.007 -1.262 1.844 1.262 -0.034
H24 0.172 0.760 4.153 0.031 -0.063 0.160 -1.886 1.507 -2.581 0.283
H25 -0.688 2.395 3.766 0.026 0.012 -0.069 -0.045 -0.683 -0.141 0.000
H26 -1.285 0.992 3.016 0.029 0.030 0.034 -6.109 -3.357 -1.722 0.168

Sum of the work: 11.155 eV. Energy above the relaxed shape: 9.849 eV

CC(=O)CCO[SiH2][S@](C)=O:

atom x y z dx dy dz Fx Fy Fz work
C1 0.585 -1.716 -1.675 0.072 0.012 0.084 -5.184 -1.820 -4.583 0.390
C2 0.206 -0.400 -1.240 0.035 -0.030 -0.012 -2.810 1.346 0.858 0.075
O3 0.947 0.394 -0.748 -0.050 0.043 -0.054 2.595 1.182 0.955 0.065
C4 -1.229 0.164 -1.397 0.004 0.033 0.073 0.150 -3.540 -3.709 0.193
C5 -1.410 1.537 -1.010 0.012 -0.018 -0.017 -2.085 1.484 1.018 0.035
O6 -1.467 1.628 0.405 0.004 -0.019 -0.019 -0.076 0.278 0.724 0.010
Si7 -0.313 1.544 1.528 -0.019 0.018 0.002 1.683 0.298 -0.627 0.014
S8 -0.133 -0.607 2.193 -0.029 0.017 0.056 0.929 -0.755 -1.221 0.054
C9 1.701 -0.705 2.200 0.005 -0.027 -0.037 -0.391 1.522 2.254 0.063
O10 -0.539 -1.504 1.029 -0.005 -0.005 0.042 -0.286 0.387 0.556 -0.011
H11 -0.257 -2.487 -1.490 -0.016 -0.041 -0.043 1.442 1.255 0.294 0.044
H12 0.481 -1.712 -2.874 -0.042 -0.023 -0.024 0.565 0.224 2.277 0.042
H13 1.493 -2.071 -1.439 0.003 -0.038 -0.041 3.074 -0.909 1.115 0.001
H14 -1.977 -0.503 -0.996 -0.047 0.038 -0.026 -0.039 -0.132 0.652 0.010
H15 -1.447 0.021 -2.511 -0.009 -0.053 0.033 0.227 0.539 0.972 -0.001
H16 -2.391 1.962 -1.363 -0.019 0.016 -0.010 0.892 -0.629 0.213 0.015
H17 -0.661 2.192 -1.338 -0.042 0.006 0.035 1.239 0.730 -0.721 0.036
H18 -0.800 2.191 2.728 0.037 0.061 -0.028 -0.304 0.188 0.368 0.005
H19 1.092 2.173 1.190 0.093 0.027 -0.009 -1.371 -0.625 0.266 0.073
H20 2.159 -0.448 1.270 0.034 0.002 0.005 -0.056 0.169 -0.653 0.002
H21 2.000 -1.681 2.552 0.034 -0.001 -0.010 -0.139 -0.308 -0.006 0.002
H22 1.986 0.053 3.006 -0.028 0.003 0.022 -0.053 -0.883 -1.003 0.012

Sum of the work: 1.129 eV. Energy above the relaxed shape: 1.152 eV